## Bond strengths, calculated (gas phase, 298.15 K, from a machine-learned potential, ±2 kJ/mol)

### CCC1CCC(CC)C(C(C)C)C1

| bond | radicals formed | bond dissociation enthalpy (kJ/mol) |
| --- | --- | --- |
| C-C | methyl radical ([CH3]) + [CH2]C1CCC(CC)C(C(C)C)C1 | 374.0 |
| C-C | ethyl radical ([CH2]C) + CCC1CC[CH]CC1C(C)C | 367.7 |
| C-C | CCC1CC[CH]C(C(C)C)C1 + ethyl radical ([CH2]C) | 359.6 |
| C-C | [CH2]C1CCC(CC)CC1C(C)C + methyl radical ([CH3]) | 369.5 |
| C-C | CCC1[CH]CC(CC)CC1 + isopropyl radical (C[CH]C) | 350.6 |
| C-C | C[CH]C1CC(CC)CCC1CC + methyl radical ([CH3]) | 360.3 |
| C-H | [CH2]CC1CCC(CC)C(C(C)C)C1 + hydrogen atom ([H]) | 423.2 |
| C-H | C[CH]C1CCC(CC)C(C(C)C)C1 + hydrogen atom ([H]) | 412.5 |
| C-H | CC[C]1CCC(CC)C(C(C)C)C1 + hydrogen atom ([H]) | 407.9 |
| C-H | CCC1[CH]CC(CC)C(C(C)C)C1 + hydrogen atom ([H]) | 414.4 |
| C-H | CCC1C[CH]C(CC)C(C(C)C)C1 + hydrogen atom ([H]) | 412.1 |
| C-H | CC[C]1CCC(CC)CC1C(C)C + hydrogen atom ([H]) | 404.2 |
| C-H | C[CH]C1CCC(CC)CC1C(C)C + hydrogen atom ([H]) | 410.0 |
| C-H | [CH2]CC1CCC(CC)CC1C(C)C + hydrogen atom ([H]) | 421.7 |
| C-H | CCC1CCC(CC)[C](C(C)C)C1 + hydrogen atom ([H]) | 405.1 |
| C-H | CCC1CCC(CC)C([C](C)C)C1 + hydrogen atom ([H]) | 396.5 |
| C-H | [CH2]C(C)C1CC(CC)CCC1CC + hydrogen atom ([H]) | 422.7 |
| C-H | CCC1[CH]C(C(C)C)C(CC)CC1 + hydrogen atom ([H]) | 411.1 |

### CCC1CCC(Cl)C([N+](=O)[O-])C1

| bond | radicals formed | bond dissociation enthalpy (kJ/mol) |
| --- | --- | --- |
| C-C | methyl radical ([CH3]) + [CH2]C1CCC(Cl)C([N+](=O)[O-])C1 | 375.6 |
| C-C | ethyl radical ([CH2]C) + O=[N+]([O-])C1C[CH]CCC1Cl | 370.1 |
| C-Cl | CCC1CC[CH]C([N+](=O)[O-])C1 + chlorine atom ([Cl]) | 357.9 |
| C-H | [CH2]CC1CCC(Cl)C([N+](=O)[O-])C1 + hydrogen atom ([H]) | 422.9 |
| C-H | C[CH]C1CCC(Cl)C([N+](=O)[O-])C1 + hydrogen atom ([H]) | 413.9 |
| C-H | CC[C]1CCC(Cl)C([N+](=O)[O-])C1 + hydrogen atom ([H]) | 409.1 |
| C-H | CCC1[CH]CC(Cl)C([N+](=O)[O-])C1 + hydrogen atom ([H]) | 417.0 |
| C-H | CCC1C[CH]C(Cl)C([N+](=O)[O-])C1 + hydrogen atom ([H]) | 420.4 |
| C-H | CCC1CC[C](Cl)C([N+](=O)[O-])C1 + hydrogen atom ([H]) | 412.7 |
| C-H | CCC1CCC(Cl)[C]([N+](=O)[O-])C1 + hydrogen atom ([H]) | 396.5 |
| C-H | CCC1[CH]C([N+](=O)[O-])C(Cl)CC1 + hydrogen atom ([H]) | 421.5 |
| C-N | CCC1C[CH]C(Cl)CC1 + O=[N+][O-] | 251.2 |